Relaxed molecules: calculated positions (Å); atoms in the order of the SMILES, hydrogens last

## FC(F)(F)C=C=CCc1ccc(C(F)(F)F)cc1

atom x y z
F1 1.567 -0.341 -4.303
C2 1.299 -0.332 -2.991
F3 2.444 -0.104 -2.349
F4 0.897 -1.568 -2.671
C5 0.243 0.673 -2.658
C6 0.467 1.659 -1.833
C7 0.716 2.605 -0.969
C8 0.537 2.445 0.523
C9 0.057 1.076 0.912
C10 0.937 -0.005 0.901
C11 0.495 -1.284 1.207
C12 -0.840 -1.489 1.534
C13 -1.349 -2.867 1.829
F14 -1.982 -3.397 0.772
F15 -2.228 -2.865 2.839
F16 -0.365 -3.710 2.158
C17 -1.730 -0.421 1.550
C18 -1.279 0.854 1.238
H19 -0.719 0.512 -3.128
H20 1.084 3.558 -1.330
H21 -0.164 3.204 0.876
H22 1.495 2.658 1.003
H23 1.975 0.155 0.639
H24 1.183 -2.117 1.195
H25 -2.767 -0.587 1.810
H26 -1.971 1.685 1.249

## Fc1ccc(/C=C/CCl)cc1

atom x y z
F1 2.973 3.257 -0.470
C2 2.005 2.337 -0.332
C3 2.351 1.065 0.091
C4 1.351 0.114 0.228
C5 0.016 0.424 -0.058
C6 -1.067 -0.558 0.055
C7 -0.924 -1.882 0.186
C8 -2.083 -2.805 0.277
Cl9 -2.097 -3.651 1.865
C10 -0.289 1.725 -0.465
C11 0.700 2.691 -0.611
H12 3.383 0.836 0.311
H13 1.614 -0.875 0.572
H14 -2.072 -0.153 0.009
H15 0.057 -2.339 0.226
H16 -3.027 -2.274 0.196
H17 -2.040 -3.592 -0.469
H18 -1.318 1.983 -0.680
H19 0.471 3.695 -0.931